**Geometry (computed, isolated molecules, Å, at the energy minimum)**

C[Si@]([C@@H](F)Cl)([C@H]1CCCc2nn[nH]c21)[C@@H](O)[N+](=O)[O-], C9H14ClFN4O3Si

Rotational constants (GHz): 0.494, 0.261, 0.218

33
C9H14ClFN4O3Si
C -0.8895 -1.1622 -0.3592
H -0.7010 2.9848 1.1395
N -2.1715 -0.7861 -0.5785
C 1.4106 -2.6940 -0.0079
N -2.3303 -2.6944 0.3604
H 0.9344 2.0489 -2.7875
C 0.1270 2.2919 -2.0963
H 2.4804 -0.8338 -0.2731
H 0.5925 -0.6118 -1.7632
H 0.1073 3.3724 -1.9588
H -2.9086 2.1914 0.7076
O -0.0140 0.7634 2.3768
H 1.4469 -0.8848 1.1521
H -0.0270 -4.2724 0.4010
H 0.2507 -3.1873 1.7514
H -2.5280 0.1035 -0.8878
N -1.0845 1.1252 1.9055
Cl 2.0095 3.7359 0.5490
C 1.5123 -1.1702 0.0993
O -2.1863 0.8639 2.3438
C 0.3879 -0.4622 -0.6943
C 0.1441 -3.2295 0.6652
H 2.2922 -3.1488 0.4434
C 2.0475 1.9789 0.2482
Si 0.3851 1.4139 -0.4871
O -2.2162 2.0939 0.0413
N -3.0352 -1.7135 -0.1285
F 3.0427 1.7173 -0.6735
H 1.4080 -2.9758 -1.0642
H -0.8172 1.9894 -2.5495
H 2.3306 1.5170 1.1895
C -1.0093 -2.3910 0.2375
C -0.9913 2.0258 0.6978

C[Si@]([C@@H](F)Cl)([C@@H](O)[N+](=O)[O-])[C@@H]1CCCc2nn[nH]c21, C9H14ClFN4O3Si

Rotational constants (GHz): 0.462, 0.260, 0.222

33
C9H14ClFN4O3Si
H 1.8153 1.0025 -0.9152
H 1.4753 -3.2894 0.7961
H -1.0985 -0.5231 2.5050
C -1.0364 1.1563 -0.5314
H 0.3125 -3.2361 -0.5376
O -2.1744 -1.5725 1.0727
H 1.5980 -0.2226 -2.1501
H -2.6515 0.3865 0.6226
H -2.6565 -2.2710 1.5408
C 1.8045 -0.1856 1.6192
C -0.9065 2.4543 -0.9503
Cl 1.2479 1.4430 2.0800
C -0.1293 0.0188 -0.8594
O -1.5393 -3.4109 2.7263
H 1.5937 1.9773 -3.1905
C 0.1640 2.9244 -1.8704
C 0.7154 1.7011 -2.6072
H -0.2393 3.6557 -2.5696
H 2.0250 -0.7053 2.5479
Si 0.4672 -1.0458 0.5720
H -0.6622 -0.6756 -1.5218
N -0.6984 -2.5290 2.6624
C -0.9942 -1.3428 1.7864
H 1.9188 -2.5286 -0.7310
H -0.0384 1.3298 -3.3059
O 0.3650 -2.5129 3.2579
F 2.9842 -0.0744 0.9126
H 0.9649 3.4162 -1.3130
C 1.0952 0.5907 -1.6248
N -2.1689 1.1679 0.2079
N -1.9420 3.1841 -0.4519
N -2.7116 2.3980 0.2473
C 1.1004 -2.6812 -0.0270

C[Si](C)([C@H]1[C@H](NC(=O)c2ccon2)NCC[C@H]1S(N)(=O)=O)[C@H](N)S, C12H23N5O4S2Si

Rotational constants (GHz): 0.302, 0.139, 0.117

47
C12H23N5O4S2Si
H 0.7399 -3.3698 0.9913
C 0.2977 0.2505 2.5402
S -1.1350 -3.0234 -0.3529
H -0.6889 3.1724 -6.1440
H -0.8223 1.4106 3.9784
C -0.2415 1.5926 3.0766
N -0.7956 1.3202 -0.8735
H 1.3142 0.1050 2.9127
O -0.7182 -0.8216 4.6727
O 0.3187 -2.3071 2.9739
H -2.6310 1.7134 0.8039
H 0.8912 -0.7344 -2.2524
H 3.6594 -1.9402 0.6101
H -1.6879 0.8269 -5.0331
H -1.7919 2.9900 2.5205
N -1.9405 -1.4373 2.6133
H 2.7985 -1.6662 2.1264
C 2.9738 -1.2685 1.1270
H 3.4578 -0.2938 1.2177
C -1.1999 1.6652 -4.5741
H -1.2112 -2.0960 -1.3213
C 1.7406 -0.5872 -1.5827
N -1.8508 1.3039 1.3006
C 0.6664 -2.9064 0.0090
C 0.3427 0.2201 1.0023
C -0.7214 2.7978 -5.1369
H -0.3147 2.2066 -0.8378
H 0.6018 2.2221 3.3623
Si 1.3826 -1.1575 0.1669
C -1.0937 2.3112 2.0356
C -1.0177 0.5691 0.3576
O -1.7541 -0.1657 -2.3179
H -2.4743 -0.5784 2.5304
H -1.8414 -1.9142 1.7186
C -0.9016 1.8454 -3.2002
H 1.0014 1.0717 0.7667
S -0.4963 -1.1751 3.3080
H 1.4042 -3.3013 -1.8556
C -1.2000 0.8992 -2.0878
O -0.1787 3.6000 -4.2020
N -0.2974 2.9857 -2.9734
N 1.5303 -3.6292 -0.9072
H 1.3108 -4.6173 -0.9044
H -1.5588 -0.3219 0.0511
H -0.4623 2.9240 1.3775
H 2.5813 -1.1595 -1.9778
H 2.0139 0.4683 -1.6161

C[Si](C)([C@H]1[C@@H](NC(=O)c2ccon2)NCC[C@H]1S(N)(=O)=O)[C@H](N)S, C12H23N5O4S2Si

Rotational constants (GHz): 0.291, 0.134, 0.114

47
C12H23N5O4S2Si
H 2.6254 -2.0883 -1.1762
H 1.9897 -0.8538 -2.2758
H 1.5142 1.5576 -2.2140
C 2.4937 -1.0173 -1.3224
H -1.2007 -2.0988 -3.3511
C -2.8345 4.0811 1.4935
C -1.3561 -0.2062 -0.6136
H 1.2187 3.0426 -1.5847
H 3.4880 -0.5695 -1.3761
C 2.3571 -0.5929 1.7406
H -2.4937 6.2777 1.7212
C -1.3764 -1.9087 -2.2935
S 0.3027 -3.5801 1.0046
N -1.0946 -0.5022 -2.0159
H -2.4244 -2.1600 -2.0744
H 3.2896 -0.0352 1.8058
C -2.1728 1.7691 0.5194
H -0.3457 -3.7025 3.1183
C -2.0197 3.2451 0.6870
H -2.3363 -0.5861 -0.2935
N 1.0671 2.0500 -1.4520
C -0.5976 -2.4033 0.0214
N 0.1063 -3.0152 2.5335
H -1.6295 -2.5808 0.3446
Si 1.5266 -0.2795 0.0942
H 1.0094 2.1091 0.6141
H -0.6873 1.7630 -0.9313
O -0.3991 -4.8225 0.9248
H 2.5873 -1.6505 1.8579
O -1.2061 5.2269 0.5164
H 0.9609 -2.6499 2.9275
H -3.6848 3.7904 2.0801
O -2.9500 1.1582 1.2390
C 1.5995 1.6224 -0.1680
H -1.6993 0.0817 -2.5816
S 3.2794 2.2826 0.1827
C -0.4741 -2.7981 -1.4510
H 0.5589 -2.6917 -1.7746
H -0.5643 -0.6866 1.2971
H 1.7200 -0.2658 2.5657
N -1.4080 1.2204 -0.4429
O 1.6900 -3.5027 0.6570
C -2.2711 5.2991 1.3357
C -0.2923 -0.9075 0.2583
N -1.0519 3.9136 0.1084
H 3.9501 1.5059 -0.6775
H -0.7645 -3.8408 -1.5785

C[Si](C)(C)C#C[C@H](Cc1nnnn1C(F)F)O/C=N\O, C10H15F2N5O2Si

Rotational constants (GHz): 0.502, 0.143, 0.131

35
C10H15F2N5O2Si
H 3.9532 -0.9815 2.4777
H 0.3604 -3.2225 2.9473
H -2.9029 1.1282 -2.5211
H 3.3163 -2.6148 2.2801
N 0.7983 1.9827 -3.9224
C 0.4112 1.5636 -1.5125
C 0.6978 -0.3088 0.0712
H -0.7024 -1.9362 3.5205
C 0.3194 -2.3147 3.5494
C -1.4433 -1.5401 -1.3888
H 3.5888 -1.9637 3.8974
H 2.1059 1.2808 3.5442
C 0.2774 0.0622 -1.2778
O -3.4448 -0.9785 -2.1294
O -1.1111 -0.2396 -1.5036
N -2.5927 -2.0004 -1.6743
C 3.2569 -1.7125 2.8888
C -2.5374 2.1434 -2.6383
H 0.8741 -0.4753 -2.0191
C 1.4313 0.5201 3.9370
H 0.5504 -2.5842 4.5811
H 0.4212 0.9297 3.9315
H -0.1723 2.0916 -0.7639
N -1.2633 2.1861 -3.3305
C -0.0135 1.9224 -2.8921
H -4.2525 -1.4625 -2.3142
H 1.4578 1.8382 -1.4051
C 1.0372 -0.6118 1.1978
F -3.4059 2.8865 -3.3199
H -0.7018 -2.2337 -1.0178
N -1.2112 2.3895 -4.6664
N 0.0231 2.2719 -5.0006
Si 1.5229 -1.0397 2.9268
H 1.7108 0.3238 4.9732
F -2.3592 2.6999 -1.4261